Enthalpies of isomers, computed (gas phase, 298.15 K)

C9H11F2N3O2 (±3 kJ/mol):

isomer	enthalpy above the lowest of these (kJ/mol)
C[C@@H](C(=O)O)[C@@H](C)c1ncc(C(F)F)nn1	79
CC[C@@](O)(C(F)F)[C@H](O)n1cncc1C#N	74
O=C(O[C@@H]1CCCN1C(F)F)n1ccnc1	0

C8H15NO2S2 (±1 kJ/mol):

isomer	enthalpy above the lowest of these (kJ/mol)
CS(=O)(=O)[C@@]12CCN[C@H]1CSCC2	18
CS(=O)(=O)[C@@]12CCN[C@@H]1CSCC2	0